**Geometry and vibrations, calculated (isolated molecules, Å, at the energy minimum)**

**O=C1C[C@@H]1C(F)(F)F, C4H3F3O**

Vibrational wavenumbers, cm⁻¹: 60, 112, 212, 324, 358, 423, 514, 553, 594, 624, 719, 804, 855, 977, 998, 1065, 1087, 1116, 1177, 1211, 1281, 1400, 1428, 1929, 3137, 3188, 3235
Zero-point energy: 176 kJ/mol
Entropy at 298.15 K (vibrations below 60 cm^-1 counted as 60): 354.4 J/(mol K)
Rotational constants (GHz): 3.735, 1.548, 1.382

11
O=C1C[C@@H]1C(F)(F)F
O 1.495 -1.382 -1.428
C 1.010 -0.798 -0.510
C 0.660 -0.761 0.908
C 0.349 0.441 -0.044
C -1.075 0.715 -0.385
F -1.694 1.396 0.587
F -1.762 -0.420 -0.569
F -1.179 1.437 -1.502
H 1.436 -0.610 1.644
H -0.189 -1.350 1.228
H 0.949 1.333 0.071

**O=C1C[C@@H]1C1CC1, C6H8O**

Vibrational wavenumbers, cm⁻¹: 74, 117, 204, 321, 419, 444, 550, 698, 753, 782, 821, 855, 897, 936, 984, 1040, 1056, 1064, 1078, 1092, 1106, 1140, 1171, 1206, 1239, 1348, 1406, 1424, 1474, 1518, 1905, 3127, 3138, 3147, 3150, 3158, 3224, 3234, 3247
Zero-point energy: 326 kJ/mol
Entropy at 298.15 K (vibrations below 60 cm^-1 counted as 60): 342.7 J/(mol K)
Rotational constants (GHz): 4.838, 2.137, 1.810

15
O=C1C[C@@H]1C1CC1
O 1.109 1.446 1.813
C 0.157 1.290 1.102
C -1.302 1.212 0.989
C -0.345 0.968 -0.238
C -0.197 -0.407 -0.792
C 0.387 -1.506 0.056
C 1.176 -0.939 -1.090
H -1.882 2.125 0.997
H -1.790 0.339 1.402
H -0.331 1.778 -0.959
H -0.985 -0.707 -1.471
H -0.031 -2.494 -0.053
H 0.720 -1.259 1.054
H 1.305 -1.546 -1.972
H 2.010 -0.300 -0.839

**O=C1C[C@@H]1[SiH3], C3H6OSi**

Vibrational wavenumbers, cm⁻¹: 115, 127, 212, 384, 493, 604, 640, 692, 721, 825, 936, 956, 964, 970, 976, 1055, 1077, 1109, 1214, 1439, 1906, 2256, 2260, 2272, 3126, 3143, 3222
Zero-point energy: 202 kJ/mol
Entropy at 298.15 K (vibrations below 60 cm^-1 counted as 60): 326.3 J/(mol K)
Rotational constants (GHz): 8.237, 2.547, 2.163

11
O=C1C[C@@H]1[SiH3]
O 1.201 -0.933 -2.044
C 0.953 -0.293 -1.066
C 1.423 0.241 0.212
C -0.031 0.529 -0.354
Si -1.472 -0.262 0.509
H 2.133 1.056 0.194
H 1.496 -0.422 1.063
H -0.180 1.527 -0.754
H -2.625 -0.379 -0.400
H -1.042 -1.603 0.952
H -1.855 0.538 1.687

**C=C(C)[C@@H]1CCC1=O, C7H10O**

Vibrational wavenumbers, cm⁻¹: 52, 83, 171, 191, 228, 313, 395, 444, 520, 575, 651, 709, 739, 776, 903, 933, 939, 956, 1000, 1035, 1044, 1063, 1087, 1109, 1202, 1227, 1237, 1250, 1272, 1367, 1416, 1448, 1451, 1488, 1498, 1501, 1701, 1842, 3020, 3027, 3072, 3082, 3085, 3128, 3136, 3150, 3151, 3248
Zero-point energy: 400 kJ/mol
Entropy at 298.15 K (vibrations below 60 cm^-1 counted as 60): 375.4 J/(mol K)
Rotational constants (GHz): 3.311, 1.703, 1.218

18
C=C(C)[C@@H]1CCC1=O
C -1.873 0.737 -0.768
C -0.722 0.077 -0.910
C -0.531 -1.009 -1.928
C 0.479 0.358 -0.062
C 1.001 -0.762 0.893
C 1.181 0.277 2.029
C 0.379 1.256 1.177
O -0.182 2.289 1.414
H -2.720 0.500 -1.396
H -1.983 1.530 -0.042
H 0.283 -0.757 -2.610
H -1.436 -1.166 -2.511
H -0.263 -1.951 -1.447
H 1.303 0.724 -0.684
H 0.215 -1.479 1.120
H 1.895 -1.288 0.573
H 2.210 0.616 2.144
H 0.766 0.047 3.008